Conformers of COc1cc(/N=N/c2ccn[nH]2)cs1, computed (isolated molecules, atoms numbered as in the SMILES, hydrogens last, ±0.004 eV)

conformer: shape | ΔE (eV)
1: C1-O2-C3-C4 0°; C4-C5-N6-N7 0°; N6-N7-C8-C9 -180° | 0.000
2: C1-O2-C3-C4 -1°; C4-C5-N6-N7 0°; N6-N7-C8-C9 0° | 0.047
3: C1-O2-C3-C4 -180°; C4-C5-N6-N7 0°; N6-N7-C8-C9 180° | 0.068
4: C1-O2-C3-C4 0°; C4-C5-N6-N7 -180°; N6-N7-C8-C9 180° | 0.095
5: C1-O2-C3-C4 178°; C4-C5-N6-N7 0°; N6-N7-C8-C9 0° | 0.108